Bond strengths of CN(C)CNS(=O)(=O)CBr (calculated, isolated molecules, 298.15 K, from a machine-learned potential, ±0.5 kcal/mol):

bond	radicals formed	bond dissociation enthalpy (kcal/mol)
N-H	CN(C)C[N]S(=O)(=O)CBr + hydrogen atom, [H]	102.3
C-H	CN(C)CNS(=O)(=O)[CH]Br + hydrogen atom, [H]	98.8
C-H	[CH2]N(C)CNS(=O)(=O)CBr + hydrogen atom, [H]	92.2
C-H	CN(C)[CH]NS(=O)(=O)CBr + hydrogen atom, [H]	91.3
C-N	[CH2]N(C)C + [NH]S(=O)(=O)CBr	85.6
C-N	methyl radical, [CH3] + C[N]CNS(=O)(=O)CBr	80.5
C-N	C[N]C + [CH2]NS(=O)(=O)CBr	78.1
N-S	CN(C)C[NH] + O=[S](=O)CBr	77.9
C-S	CN(C)CN[S](=O)=O + [CH2]Br	70.0
C-Br	[CH2]S(=O)(=O)NCN(C)C + bromine atom, [Br]	69.1